Tautomeric equilibria (computed, isolated molecules, 298.15 K, ±0.014 to 0.03 eV)

| tautomer A | tautomer B | ΔH (A to B) (eV) | ΔG (A to B) (eV) |
| --- | --- | --- | --- |
| NCc1ccc2c(c1)N=CC2=C(N)O | NCc1ccc2c(C(N)=O)c[nH]c2c1 | -0.978 | -0.963 |
| N=C(O)C1C=Nc2cc(CN)ccc21 | NCc1ccc2c(C(N)=O)c[nH]c2c1 | -1.065 | -1.064 |
| N=C(O)c1c[nH]c2cc(CN)ccc12 | NCc1ccc2c(C(N)=O)c[nH]c2c1 | -0.480 | -0.485 |
| NCc1ccc2c(c1)N=CC2C(N)=O | NCc1ccc2c(C(N)=O)c[nH]c2c1 | -0.541 | -0.523 |
| CC(C)(C)C=C(O)OCC#N | CC(C)(C)CC(=O)OCC#N | -1.196 | -1.185 |
| COC(=O)c1cccc(C(O)=CC(N)=O)c1 | COC(=O)c1cccc(C(=O)CC(N)=O)c1 | 0.073 | 0.074 |
| COC(=O)c1cccc(C(=O)CC(=N)O)c1 | COC(=O)c1cccc(C(=O)CC(N)=O)c1 | -0.564 | -0.569 |
| COC(=O)c1cccc(C(=O)C=C(N)O)c1 | COC(=O)c1cccc(C(=O)CC(N)=O)c1 | -0.110 | -0.136 |
| COC(=O)c1cccc(C(O)=CC(=N)O)c1 | COC(=O)c1cccc(C(=O)CC(N)=O)c1 | -0.523 | -0.562 |
| C=C(O)OC1CC(OC)CCC1C(C)=O | COC1CCC(C(C)=O)C(OC(C)=O)C1 | -1.234 | -1.248 |
| C=C(O)OC1CC(OC)CCC1C(=C)O | COC1CCC(C(C)=O)C(OC(C)=O)C1 | -1.723 | -1.778 |
| C=C(O)C1CCC(OC)CC1OC(C)=O | COC1CCC(C(C)=O)C(OC(C)=O)C1 | -0.572 | -0.594 |
| COC1CCC(=C(C)O)C(OC(C)=O)C1 | COC1CCC(C(C)=O)C(OC(C)=O)C1 | -0.529 | -0.523 |
| C=CCNCC=O | C=CCNC=CO | 0.253 | 0.255 |
| CC(O)=NC(Cl)Cc1ccc(C(F)(F)F)cc1 | CC(=O)NC(Cl)Cc1ccc(C(F)(F)F)cc1 | -0.521 | -0.531 |
| C=C(O)NC(Cl)Cc1ccc(C(F)(F)F)cc1 | CC(=O)NC(Cl)Cc1ccc(C(F)(F)F)cc1 | -0.977 | -1.019 |
| N#CCOC(=S)CC=C(O)O | N#CCOC(=S)CCC(=O)O | -0.975 | -0.993 |
| N#CCOC(S)=CCC(=O)O | N#CCOC(=S)CCC(=O)O | -0.633 | -0.606 |
| N#CCOC(S)=CC=C(O)O | N#CCOC(=S)CCC(=O)O | -1.448 | -1.397 |
| NCC1CC(CO)=C(O)O1 | NCC1CC(CO)C(=O)O1 | -1.098 | -1.053 |